Calculated isomers of C3H7NO3S (isolated molecules, 298.15 K, machine-learned potential, ±0.18 kcal/mol):

| isomer | ΔH relative to the lowest isomer listed (kcal/mol) |
| --- | --- |
| C[S@@](=O)[C@H](N)C(=O)O | 0.0 |
| C[S@@](=O)[C@@H](N)C(=O)O | 2.2 |